Bonds broken and formed (calculated, isolated molecules, 298.15 K, bond dissociation enthalpies in kcal/mol, from a machine-learned potential, ±0.6 kcal/mol)

CC(=O)c1ccc(C=[N+]=[N-])cc1 + Cl -> [N-]=[N+]=Cc1ccc(C(=O)CCl)cc1 + [H][H]
Broken: C-H in CC(=O)c1ccc(C=[N+]=[N-])cc1 96.7, Cl-H in Cl 103.0
Formed: C-Cl in [N-]=[N+]=Cc1ccc(C(=O)CCl)cc1 75.8, H-H in [H][H] 104.1
ΔH = 199.7 - 179.9 = 19.8 kcal/mol

CC(=O)c1ccc(ON=O)cc1 + Cl -> CCl + O=Cc1ccc(ON=O)cc1
Broken: C-C in CC(=O)c1ccc(ON=O)cc1 85.1, Cl-H in Cl 103.0
Formed: C-Cl in CCl 83.6, C-H in O=Cc1ccc(ON=O)cc1 91.0
ΔH = 188.1 - 174.6 = 13.5 kcal/mol